## Calculated reaction enthalpies from bond strengths (isolated molecules, 298.15 K, bond dissociation enthalpies in kJ/mol, from a machine-learned potential, ±2 kJ/mol)

C=CCC(=O)N(C)CC + F → CCN(C)C(=O)CF + C=C; broken C-C in C=CCC(=O)N(C)CC 405.3, F-H in F 570.3; formed C-F in CCN(C)C(=O)CF 443.9, C-H in C=C 462.1; ΔH 975.6 - 906.0 = 69.6 kJ/mol

C=CCC(=O)N(C)CC(=O)O + C → C=CCC(C)=O + CNCC(=O)O; broken C-N in C=CCC(=O)N(C)CC(=O)O 380.5, C-H in C 438.0; formed C-C in C=CCC(C)=O 352.2, N-H in CNCC(=O)O 396.0; ΔH 818.5 - 748.2 = 70.3 kJ/mol